Deprotonation enthalpies (computed, isolated molecules, 298.15 K, ±0.5 kcal/mol)

**OB(O)Cc1cnon1**

ion formed: atom; deprotonation enthalpy (kcal/mol)
[O-]B(O)Cc1cnon1: O; 344.1

**CCCCCC[N+](=O)[O-]**

CCCCC[CH-][N+](=O)[O-]: C; 355.4

**C#CCCCC(N)=O**

C#CCCCC([NH-])=O: N; 357.6
[C-]#CCCCC(N)=O: C; 367.1
C#CCC[CH-]C(N)=O: C; 370.4

**FC(F)(F)C1=NNCC1**

FC(F)(F)C1=N[N-]CC1: N; 355.6